Calculated proton affinities of CC1CSOC1N (isolated molecules, 298.15 K, ±0.4 kcal/mol)

ion formed,atom,proton affinity (kcal/mol)
CC1CSOC1[NH3+],N,213.6